# Reaction enthalpies from bond strengths, calculated (isolated molecules, 298.15 K, bond dissociation enthalpies in kJ/mol, from a machine-learned potential, ±2 kJ/mol)

C#CC1CN(Cl)CCO1 + Cl -> C#CCl + ClN1CCOCC1
Broken: C-C in C#CC1CN(Cl)CCO1 502.8, Cl-H in Cl 431.1
Formed: C-Cl in C#CCl 458.6, C-H in ClN1CCOCC1 407.0
ΔH = 933.9 - 865.6 = 68.3 kJ/mol